## Calculated effects of one substituent (gas phase, 298.15 K, machine-learned potential, ±0.5 kcal/mol)

### Bond dissociation enthalpy

| substituent | molecule | product | bond dissociation enthalpy (kcal/mol) |
| --- | --- | --- | --- |
| H | CCc1ccco1 | C[CH]c1ccco1 + [H] | 84.8 |
| ethyl | CCCCc1ccco1 | CCC[CH]c1ccco1 + [H] | 84.9 |
| chloro | ClCCc1ccco1 | ClC[CH]c1ccco1 + [H] | 85.0 |
| cyclopropyl | c1coc(CCC2CC2)c1 | [CH](CC1CC1)c1ccco1 + [H] | 85.5 |
| acetoxy | CC(=O)OCCc1ccco1 | CC(=O)OC[CH]c1ccco1 + [H] | 85.6 |
| chloromethyl | ClCCCc1ccco1 | ClCC[CH]c1ccco1 + [H] | 85.8 |
| fluoro | FCCc1ccco1 | FC[CH]c1ccco1 + [H] | 85.9 |
| carboxy | O=C(O)CCc1ccco1 | O=C(O)C[CH]c1ccco1 + [H] | 86.4 |
| hydroxy | OCCc1ccco1 | OC[CH]c1ccco1 + [H] | 86.6 |

| substituent | molecule | product | bond dissociation enthalpy (kcal/mol) |
| --- | --- | --- | --- |
| H | CC(=O)NN1CCNCC1 | CC(=O)NN1[CH]CNCC1 + [H] | 94.6 |
| acetamido | CC(=O)NN1CCN(NC(C)=O)CC1 | CC(=O)NN1[CH]CN(NC(C)=O)CC1 + [H] | 94.6 |
| bromo | CC(=O)NN1CCN(Br)CC1 | CC(=O)NN1[CH]CN(Br)CC1 + [H] | 94.9 |
| vinyl | C=CN1CCN(NC(C)=O)CC1 | C=CN1C[CH]N(NC(C)=O)CC1 + [H] | 94.9 |
| acetoxy | CC(=O)NN1CCN(OC(C)=O)CC1 | CC(=O)NN1[CH]CN(OC(C)=O)CC1 + [H] | 94.9 |
| mercapto | CC(=O)NN1CCN(S)CC1 | CC(=O)NN1[CH]CN(S)CC1 + [H] | 95.0 |
| methylthio | CSN1CCN(NC(C)=O)CC1 | CSN1C[CH]N(NC(C)=O)CC1 + [H] | 95.0 |
| nitro | CC(=O)NN1CCN([N+](=O)[O-])CC1 | CC(=O)NN1[CH]CN([N+](=O)[O-])CC1 + [H] | 95.0 |
| hydroxymethyl | CC(=O)NN1CCN(CO)CC1 | CC(=O)NN1[CH]CN(CO)CC1 + [H] | 95.0 |
| benzyl | CC(=O)NN1CCN(Cc2ccccc2)CC1 | CC(=O)NN1[CH]CN(Cc2ccccc2)CC1 + [H] | 95.1 |
| amino | CC(=O)NN1CCN(N)CC1 | CC(=O)NN1[CH]CN(N)CC1 + [H] | 95.1 |
| cyano | CC(=O)NN1CCN(C#N)CC1 | CC(=O)NN1[CH]CN(C#N)CC1 + [H] | 95.2 |
| dimethylamino | CC(=O)NN1CCN(N(C)C)CC1 | CC(=O)NN1[CH]CN(N(C)C)CC1 + [H] | 95.2 |
| carboxy | CC(=O)NN1CCN(C(=O)O)CC1 | CC(=O)NN1[CH]CN(C(=O)O)CC1 + [H] | 95.2 |
| isopropyl | CC(=O)NN1CCN(C(C)C)CC1 | CC(=O)NN1[CH]CN(C(C)C)CC1 + [H] | 95.3 |
| methoxycarbonyl | COC(=O)N1CCN(NC(C)=O)CC1 | COC(=O)N1C[CH]N(NC(C)=O)CC1 + [H] | 95.3 |
| formyl | CC(=O)NN1CCN(C=O)CC1 | CC(=O)NN1[CH]CN(C=O)CC1 + [H] | 95.5 |
| carbamoyl | CC(=O)NN1CCN(C(N)=O)CC1 | CC(=O)NN1[CH]CN(C(N)=O)CC1 + [H] | 95.5 |
| chloro | CC(=O)NN1CCN(Cl)CC1 | CC(=O)NN1[CH]CN(Cl)CC1 + [H] | 95.5 |
| acetyl | CC(=O)NN1CCN(C(C)=O)CC1 | CC(=O)NN1[CH]CN(C(C)=O)CC1 + [H] | 96.8 |

### Proton affinity

| substituent | molecule | product | proton affinity (kcal/mol) |
| --- | --- | --- | --- |
| nitro | O=[N+]([O-])CSCC1CC1 | O=[N+]([O-])C[SH+]CC1CC1 | 188.9 |
| cyano | N#CCSCC1CC1 | N#CC[SH+]CC1CC1 | 190.2 |
| trifluoromethyl | FC(F)(F)CSCC1CC1 | FC(F)(F)C[SH+]CC1CC1 | 193.6 |
| chloro | ClCSCC1CC1 | ClC[SH+]CC1CC1 | 195.6 |
| hydroxy | OCSCC1CC1 | OC[SH+]CC1CC1 | 200.9 |
| mercapto | SCSCC1CC1 | SC[SH+]CC1CC1 | 201.2 |
| ethynyl | C#CCSCC1CC1 | C#CC[SH+]CC1CC1 | 201.9 |
| carboxy | O=C(O)CSCC1CC1 | O=C(O)C[SH+]CC1CC1 | 202.3 |
| acetoxy | CC(=O)OCSCC1CC1 | CC(=O)OC[SH+]CC1CC1 | 202.5 |
| methoxy | COCSCC1CC1 | COC[SH+]CC1CC1 | 203.3 |
| H | CSCC1CC1 | C[SH+]CC1CC1 | 204.2 |
| vinyl | C=CCSCC1CC1 | C=CC[SH+]CC1CC1 | 205.7 |
| amino | NCSCC1CC1 | NC[SH+]CC1CC1 | 206.1 |
| 4-chlorophenyl | Clc1ccc(CSCC2CC2)cc1 | Clc1ccc(C[SH+]CC2CC2)cc1 | 206.3 |
| methyl | CCSCC1CC1 | CC[SH+]CC1CC1 | 206.6 |
| acetamido | CC(=O)NCSCC1CC1 | CC(=O)NC[SH+]CC1CC1 | 206.8 |
| ethyl | CCCSCC1CC1 | CCC[SH+]CC1CC1 | 207.6 |
| cyclopropyl | C1CC1CSCC1CC1 | C1CC1C[SH+]CC1CC1 | 208.9 |
| phenyl | c1ccc(CSCC2CC2)cc1 | c1ccc(C[SH+]CC2CC2)cc1 | 209.0 |
| benzyl | c1ccc(CCSCC2CC2)cc1 | c1ccc(CC[SH+]CC2CC2)cc1 | 210.8 |